Geometry, calculated (gas phase, Å, at the energy minimum)

OCC[C@H]1C[C@H]2NCC[C@H]12, C8H15NO:

Rotational constants (GHz): 2.637, 0.778, 0.662

25
OCC[C@H]1C[C@H]2NCC[C@H]12 C8H15NO
O 3.0508 1.3348 -0.4784
C 2.7439 0.3676 0.5202
C 2.0154 -0.7764 -0.1496
C 0.6820 -0.3483 -0.7182
C -0.3033 -1.4412 -1.2659
C -1.4199 -0.4895 -0.7748
N -2.6586 -0.6666 -0.0408
C -2.6542 0.5126 0.9026
C -1.2290 1.1688 0.8610
C -0.4661 -0.0005 0.2722
H 3.4924 2.0742 -0.0593
H 2.1052 0.8073 1.2937
H 3.6592 0.0055 0.9958
H 2.6505 -1.1836 -0.9393
H 1.8601 -1.5691 0.5871
H 0.8178 0.4380 -1.4604
H -0.2428 -2.3447 -0.6587
H -0.2634 -1.6895 -2.3237
H -1.5091 0.2913 -1.5441
H -3.4700 -0.6129 -0.6406
H -3.4233 1.2369 0.6317
H -2.8733 0.1553 1.9079
H -0.9189 1.4895 1.8541
H -1.2140 2.0308 0.1940
H -0.4316 -0.7901 1.0335

OCC[C@H]1C[C@@H]2NCC[C@@H]12, C8H15NO:

Rotational constants (GHz): 2.676, 0.802, 0.685

25
OCC[C@H]1C[C@@H]2NCC[C@@H]12 C8H15NO
O -2.6637 2.1666 -0.6338
C -1.5534 2.1466 0.2566
C -0.3237 1.7670 -0.5407
C -0.4055 0.3526 -1.0854
C 0.9070 -0.1670 -1.7827
C 1.3008 -0.7137 -0.3879
N 1.8253 -1.9754 0.1030
C 1.0505 -2.1707 1.3855
C -0.1297 -1.1355 1.4096
C -0.1592 -0.8110 -0.0715
H -3.4562 2.3484 -0.1277
H -1.4135 3.1300 0.7133
H -1.7173 1.4165 1.0554
H 0.5523 1.8912 0.0996
H -0.2176 2.4719 -1.3685
H -1.3138 0.2487 -1.6731
H 0.6835 -0.9622 -2.4912
H 1.5608 0.5742 -2.2394
H 1.7245 0.1349 0.1655
H 2.8128 -1.9264 0.3131
H 1.6937 -2.0463 2.2573
H 0.6572 -3.1859 1.4039
H 0.1316 -0.2632 2.0097
H -1.0339 -1.5829 1.8183
H -0.5124 -1.7083 -0.5890

C=C(CO)CO/C=C/CC, C8H14O2:

Rotational constants (GHz): 1.887, 0.730, 0.673

24
C=C(CO)CO/C=C/CC C8H14O2
C -1.8132 -0.6537 -1.8186
C -0.5425 -0.9540 -1.5550
C -0.1335 -2.2342 -0.8807
O 0.9539 -2.8713 -1.5331
C 0.5844 -0.0393 -1.9524
O 1.6712 -0.0769 -1.0314
C 1.4880 0.5540 0.1630
C 0.4069 1.2048 0.5950
C 0.3595 1.8473 1.9480
C -0.7458 1.2628 2.8233
H -2.6094 -1.3532 -1.6048
H -2.0900 0.2958 -2.2584
H 0.1191 -2.0238 0.1632
H -0.9634 -2.9373 -0.8904
H 1.7336 -2.3388 -1.3555
H 1.0165 -0.3856 -2.8895
H 0.2354 0.9868 -2.0853
H 2.3814 0.4720 0.7678
H -0.4877 1.2585 -0.0112
H 1.3261 1.7275 2.4407
H 0.1968 2.9220 1.8378
H -0.7881 1.7616 3.7909
H -0.5806 0.1993 2.9927
H -1.7185 1.3755 2.3443

C=C(CO)CO/C=C\CC, C8H14O2:

Rotational constants (GHz): 2.346, 0.676, 0.603

24
C=C(CO)CO/C=C\CC C8H14O2
C 2.7527 0.8801 -1.9644
C 1.5768 0.3059 -1.7135
C 1.4248 -1.1750 -1.4885
O 0.2833 -1.7125 -2.1367
C 0.3091 1.1043 -1.6239
O -0.5180 0.6566 -0.5491
C -0.0065 0.9299 0.6899
C -0.4206 0.2951 1.7852
C -1.4583 -0.7823 1.8188
C -2.7239 -0.3338 2.5470
H 2.8460 1.9534 -2.0622
H 3.6510 0.2900 -2.0840
H 2.2906 -1.7004 -1.8855
H 1.3759 -1.3687 -0.4128
H -0.4843 -1.4082 -1.6456
H -0.2925 0.9565 -2.5185
H 0.5250 2.1701 -1.5179
H 0.7428 1.7125 0.7198
H 0.0112 0.6208 2.7227
H -1.7063 -1.0812 0.8008
H -1.0486 -1.6618 2.3204
H -3.1809 0.5117 2.0350
H -2.4951 -0.0228 3.5662
H -3.4541 -1.1404 2.5970